Computed conformers (isolated molecules, atoms numbered as in the SMILES, hydrogens last, machine-learned potential, ±0.4 kJ/mol):

N#CC[C@H]1NC(=O)[C@@H]1c1ccccc1

conformer,shape,relative energy (kJ/mol)
1,C2-C3-C4-N5 -173°; C6-C8-C9-C10 -161°,0.0
2,C2-C3-C4-N5 67°; C6-C8-C9-C10 -141°,0.8
3,C2-C3-C4-N5 -55°; C6-C8-C9-C10 -37°,3.4
4,C2-C3-C4-N5 -55°; C6-C8-C9-C10 163°,3.5

OC[C@]1(C#Cc2ccncc2Cc2ccc[nH]2)CCCO1

conformer,shape,relative energy (kJ/mol)
1,H22-O1-C2-C3 61°; O1-C2-C3-C4 -173°; C10-C11-C12-C13 94°; C11-C12-C13-C14 -99°; hydrogen bond N17-H···O21 2.18 Å,0.0
2,H22-O1-C2-C3 -64°; O1-C2-C3-C4 59°; C10-C11-C12-C13 -100°; C11-C12-C13-C14 77°; hydrogen bond N17-H···O21 2.08 Å,6.1
3,H22-O1-C2-C3 55°; O1-C2-C3-C4 -175°; C10-C11-C12-C13 -93°; C11-C12-C13-C14 126°,8.8
4,H22-O1-C2-C3 57°; O1-C2-C3-C4 -176°; C10-C11-C12-C13 96°; C11-C12-C13-C14 102°,14.0

O=C(O)[C@H]1C=C(c2ccc([N+](=O)[O-])cc2)C1

conformer,shape,relative energy (kJ/mol)
1,O1-C2-O3-H17 0°; O1-C2-C4-C5 -99°; C5-C6-C7-C8 -3°; C9-C10-N11-O12 1°,0.0
2,O1-C2-O3-H17 -178°; O1-C2-C4-C5 152°; C5-C6-C7-C8 2°; C9-C10-N11-O12 -180°,17.2
3,O1-C2-O3-H17 -179°; O1-C2-C4-C5 -96°; C5-C6-C7-C8 3°; C9-C10-N11-O12 -179°,21.8